## Effects of one substituent, calculated (gas phase, 298.15 K, machine-learned potential, ±0.5 kcal/mol)

### Bond dissociation enthalpy

| substituent | molecule | product | bond dissociation enthalpy (kcal/mol) |
| --- | --- | --- | --- |
| methoxy | COc1ccc(OC(C)=O)cc1 | COc1c[c]c(OC(C)=O)cc1 + [H] | 113.5 |
| phenyl | CC(=O)Oc1ccc(-c2ccccc2)cc1 | CC(=O)Oc1[c]cc(-c2ccccc2)cc1 + [H] | 113.6 |
| vinyl | C=Cc1ccc(OC(C)=O)cc1 | C=Cc1c[c]c(OC(C)=O)cc1 + [H] | 113.6 |
| methyl | CC(=O)Oc1ccc(C)cc1 | CC(=O)Oc1[c]cc(C)cc1 + [H] | 113.6 |
| benzyl | CC(=O)Oc1ccc(Cc2ccccc2)cc1 | CC(=O)Oc1[c]cc(Cc2ccccc2)cc1 + [H] | 113.6 |
| diazomethyl | CC(=O)Oc1ccc(C=[N+]=[N-])cc1 | CC(=O)Oc1[c]cc(C=[N+]=[N-])cc1 + [H] | 113.7 |
| cyclopropyl | CC(=O)Oc1ccc(C2CC2)cc1 | CC(=O)Oc1[c]cc(C2CC2)cc1 + [H] | 113.7 |
| carbamoyl | CC(=O)Oc1ccc(C(N)=O)cc1 | CC(=O)Oc1[c]cc(C(N)=O)cc1 + [H] | 113.7 |
| carboxymethyl | CC(=O)Oc1ccc(CC(=O)O)cc1 | CC(=O)Oc1[c]cc(CC(=O)O)cc1 + [H] | 113.8 |
| 4-pyridyl | CC(=O)Oc1ccc(-c2ccncc2)cc1 | CC(=O)Oc1[c]cc(-c2ccncc2)cc1 + [H] | 113.8 |
| hydroxy | CC(=O)Oc1ccc(O)cc1 | CC(=O)Oc1[c]cc(O)cc1 + [H] | 113.8 |
| nitrosooxy | CC(=O)Oc1ccc(ON=O)cc1 | CC(=O)Oc1[c]cc(ON=O)cc1 + [H] | 113.9 |
| fluoro | CC(=O)Oc1ccc(F)cc1 | CC(=O)Oc1[c]cc(F)cc1 + [H] | 113.9 |
| dimethoxyphosphoryloxy | COP(=O)(OC)Oc1ccc(OC(C)=O)cc1 | COP(=O)(OC)Oc1c[c]c(OC(C)=O)cc1 + [H] | 113.9 |
| acetoxy | CC(=O)Oc1ccc(OC(C)=O)cc1 | CC(=O)Oc1[c]cc(OC(C)=O)cc1 + [H] | 113.9 |
| methylsulfonyl | CC(=O)Oc1ccc(S(C)(=O)=O)cc1 | CC(=O)Oc1[c]cc(S(C)(=O)=O)cc1 + [H] | 114.0 |
| sulfooxy | CC(=O)Oc1ccc(OS(=O)(=O)O)cc1 | CC(=O)Oc1[c]cc(OS(=O)(=O)O)cc1 + [H] | 114.2 |
| acetyl | CC(=O)Oc1ccc(C(C)=O)cc1 | CC(=O)Oc1[c]cc(C(C)=O)cc1 + [H] | 114.7 |
| azidocarbonyl | CC(=O)Oc1ccc(C(=O)N=[N+]=[N-])cc1 | CC(=O)Oc1[c]cc(C(=O)N=[N+]=[N-])cc1 + [H] | 115.1 |

| substituent | molecule | product | bond dissociation enthalpy (kcal/mol) |
| --- | --- | --- | --- |
| 2-thienyl | N#CCCc1cccs1 | [CH2]C#N + [CH2]c1cccs1 | 68.1 |
| vinyl | C=CCCC#N | [CH2]C=C + [CH2]C#N | 68.5 |
| 4-chlorophenyl | N#CCCc1ccc(Cl)cc1 | [CH2]C#N + [CH2]c1ccc(Cl)cc1 | 70.6 |
| 4-fluorophenyl | N#CCCc1ccc(F)cc1 | [CH2]C#N + [CH2]c1ccc(F)cc1 | 71.1 |
| cyano | N#CCCC#N | [CH2]C#N + [CH2]C#N | 73.9 |
| mercapto | N#CCCS | [CH2]C#N + [CH2]S | 76.6 |
| amino | N#CCCN | [CH2]C#N + [CH2]N | 76.7 |
| dihydroxyboryl | N#CCCB(O)O | [CH2]C#N + [CH2]B(O)O | 79.4 |
| methoxy | COCCC#N | [CH2]OC + [CH2]C#N | 80.1 |
| carbamoyl | N#CCCC(N)=O | [CH2]C#N + [CH2]C(N)=O | 80.1 |
| chloro | N#CCCCl | [CH2]C#N + [CH2]Cl | 80.4 |
| trimethylsilyl | C[Si](C)(C)CCC#N | [CH2][Si](C)(C)C + [CH2]C#N | 80.5 |
| acetoxy | CC(=O)OCCC#N | [CH2]OC(C)=O + [CH2]C#N | 82.2 |
| cyclobutyl | N#CCCC1CCC1 | [CH2]C#N + [CH2]C1CCC1 | 83.0 |
| tert-butyl | CC(C)(C)CCC#N | [CH2]C(C)(C)C + [CH2]C#N | 83.2 |
| H | CCC#N | [CH3] + [CH2]C#N | 83.7 |
| carboxymethyl | N#CCCCC(=O)O | [CH2]C#N + [CH2]CC(=O)O | 84.1 |
| hydroxymethyl | N#CCCCO | [CH2]C#N + [CH2]CO | 84.5 |
| difluoromethyl | N#CCCC(F)F | [CH2]C#N + [CH2]C(F)F | 84.6 |

### Proton affinity

| substituent | molecule | product | proton affinity (kcal/mol) |
| --- | --- | --- | --- |
| trifluoromethyl | OCOCC(F)(F)F | OC[OH+]CC(F)(F)F | 179.4 |
| fluoro | OCOCF | OC[OH+]CF | 179.6 |
| bromo | OCOCBr | OC[OH+]CBr | 180.6 |
| chloro | OCOCCl | OC[OH+]CCl | 180.6 |
| methylsulfonyl | CS(=O)(=O)COCO | CS(=O)(=O)C[OH+]CO | 183.8 |
| hydroxy | OCOCO | OC[OH+]CO | 188.1 |
| mercapto | OCOCS | OC[OH+]CS | 188.3 |
| H | COCO | C[OH+]CO | 188.4 |
| ethynyl | C#CCOCO | C#CC[OH+]CO | 188.7 |
| acetoxy | CC(=O)OCOCO | CC(=O)OC[OH+]CO | 190.0 |
| methoxy | COCOCO | COC[OH+]CO | 190.6 |
| formyl | O=CCOCO | O=CC[OH+]CO | 191.9 |
| methyl | CCOCO | CC[OH+]CO | 192.3 |
| vinyl | C=CCOCO | C=CC[OH+]CO | 193.4 |
| tert-butyl | CC(C)(C)COCO | CC(C)(C)C[OH+]CO | 195.6 |
| methoxycarbonyl | COC(=O)COCO | COC(=O)C[OH+]CO | 196.5 |
| phenyl | OCOCc1ccccc1 | OC[OH+]Cc1ccccc1 | 196.7 |
| hydroxymethyl | OCCOCO | OCC[OH+]CO | 197.1 |
| acetyl | CC(=O)COCO | CC(=O)C[OH+]CO | 197.6 |
| benzyl | OCOCCc1ccccc1 | OC[OH+]CCc1ccccc1 | 200.8 |